# Bonds broken and formed (calculated, isolated molecules, 298.15 K, bond dissociation enthalpies in kJ/mol, from a machine-learned potential, ±2 kJ/mol)

Sc1cccc(C=CCBr)c1 + CCl -> C + Sc1cc(Cl)cc(C=CCBr)c1: ΔH -20.6 kJ/mol
  broken: H-C in Sc1cccc(C=CCBr)c1 471.3, C-Cl in CCl 349.7
  formed: H-C in C 438.0, C-Cl in Sc1cc(Cl)cc(C=CCBr)c1 403.6

c1ccc(-c2ccncn2)cc1 + [H][H] -> c1cncnc1 + c1ccccc1: ΔH -4.2 kJ/mol
  broken: C-C in c1ccc(-c2ccncn2)cc1 477.5, H-H in [H][H] 435.4
  formed: C-H in c1cncnc1 446.1, C-H in c1ccccc1 471.0